**Conformers (calculated, gas phase, atoms numbered as in the SMILES, hydrogens last, ±0.4 kJ/mol)**

C[Si](C)(C)[C@H]1OC[C@@H](CO)C[C@@H]1F

conformer: shape | ΔE (kJ/mol)
1: C1-Si2-C5-O6 -61°; C7-C8-C9-O10 63°; C8-C9-O10-H29 -45°; Si2 on C5 equatorial; C9 on C8 axial; F13 on C12 equatorial; hydrogen bond O10-H···O6 2.05 Å | 0.0
2: C1-Si2-C5-O6 55°; C7-C8-C9-O10 -68°; C8-C9-O10-H29 170°; Si2 on C5 equatorial; C9 on C8 axial; F13 on C12 equatorial | 4.9
3: C1-Si2-C5-O6 176°; C7-C8-C9-O10 -65°; C8-C9-O10-H29 84°; Si2 on C5 equatorial; C9 on C8 axial; F13 on C12 equatorial | 6.6
4: C1-Si2-C5-O6 49°; C7-C8-C9-O10 61°; C8-C9-O10-H29 -35°; hydrogen bond O10-H···O6 2.09 Å | 9.8
5: C1-Si2-C5-O6 172°; C7-C8-C9-O10 -67°; C8-C9-O10-H29 175° | 14.7

C[Si](C)(C)[C@H]1OC[C@H]2C[C@H](OCn3cnnc3C(F)F)O[C@H]21

1: C1-Si2-C5-O6 74°; C9-C10-O11-C12 -166°; C10-O11-C12-N13 88°; O11-C12-N13-C14 -110°; N16-C17-C18-F19 -135° | 0.0
2: C1-Si2-C5-O6 65°; C9-C10-O11-C12 174°; C10-O11-C12-N13 76°; O11-C12-N13-C14 58°; N16-C17-C18-F19 121° | 0.1
3: C1-Si2-C5-O6 -170°; C9-C10-O11-C12 -177°; C10-O11-C12-N13 -76°; O11-C12-N13-C14 -60°; N16-C17-C18-F19 119° | 2.0
4: C1-Si2-C5-O6 -173°; C9-C10-O11-C12 -169°; C10-O11-C12-N13 -63°; O11-C12-N13-C14 -68°; N16-C17-C18-F19 -129° | 11.8

C[Si](C)(C)[C@H]1OC[C@H]2C[C@H](OCn3cnnc3C(F)F)O[C@@H]21

1: C1-Si2-C5-O6 -180°; C9-C10-O11-C12 -168°; C10-O11-C12-N13 -60°; O11-C12-N13-C14 92°; N16-C17-C18-F19 -120° | 0.0
2: C1-Si2-C5-O6 -61°; C9-C10-O11-C12 -167°; C10-O11-C12-N13 -58°; O11-C12-N13-C14 95°; N16-C17-C18-F19 124° | 0.1
3: C1-Si2-C5-O6 58°; C9-C10-O11-C12 -179°; C10-O11-C12-N13 -77°; O11-C12-N13-C14 -59°; N16-C17-C18-F19 -122° | 2.5
4: C1-Si2-C5-O6 -64°; C9-C10-O11-C12 -178°; C10-O11-C12-N13 -156°; O11-C12-N13-C14 -86°; N16-C17-C18-F19 -117° | 6.8

C[Si](C)(C)[C@H]1OC[C@H]2CCCC[C@H]21

1: C1-Si2-C5-O6 70°; C7 on C8 axial; C5 on C13 equatorial | 0.0
2: C1-Si2-C5-O6 -51° | 12.5
3: C1-Si2-C5-O6 168° | 24.8

C[Si](C)(C)[C@H]1OC[C@H]2CCCC[C@@H]21

1: C1-Si2-C5-O6 178°; C7 on C8 equatorial; C5 on C13 equatorial | 0.0
2: C1-Si2-C5-O6 58° | 22.4

C[Si](C)(C)[C@H]1OC[C@@H]2CCCC[C@H]21

1: C1-Si2-C5-O6 173°; C7 on C8 equatorial; C5 on C13 equatorial | 0.0
2: C1-Si2-C5-O6 171° | 24.7